**Calculated conformers (isolated molecules, atoms numbered as in the SMILES, hydrogens last, machine-learned potential, ±0.4 kJ/mol)**

CN([C@@H]1C[C@@H]1C=O)[C@]1(NO)CSC[C@H]1COC#N

{"conformer": "1", "shape": "C1-N2-C3-C4 -64°; C4-C5-C6-O7 -18°; C1-N2-C8-N9 76°; N2-C8-N9-O10 54°; C8-N9-O10-H28 -42°; hydrogen bond O10-H···N2 2.19 Å; hydrogen bond O10-H···O7 2.14 Å", "energy_above_the_lowest_kj_per_mol": 0.0}
{"conformer": "2", "shape": "C1-N2-C3-C4 -65°; C4-C5-C6-O7 159°; C1-N2-C8-N9 75°; N2-C8-N9-O10 -91°; C8-N9-O10-H28 -116°; hydrogen bond O10-H···N18 2.11 Å", "energy_above_the_lowest_kj_per_mol": 10.4}
{"conformer": "3", "shape": "C1-N2-C3-C4 -76°; C4-C5-C6-O7 144°; C1-N2-C8-N9 -171°; N2-C8-N9-O10 88°; C8-N9-O10-H28 -128°", "energy_above_the_lowest_kj_per_mol": 11.8}
{"conformer": "4", "shape": "C1-N2-C3-C4 163°; C4-C5-C6-O7 -18°; C1-N2-C8-N9 -161°; N2-C8-N9-O10 67°; C8-N9-O10-H28 -88°; hydrogen bond O10-H···O7 1.93 Å", "energy_above_the_lowest_kj_per_mol": 14.2}
{"conformer": "5", "shape": "C1-N2-C3-C4 142°; C4-C5-C6-O7 -23°; C1-N2-C8-N9 -81°; N2-C8-N9-O10 -57°; C8-N9-O10-H28 53°; hydrogen bond O10-H···O7 2.02 Å", "energy_above_the_lowest_kj_per_mol": 17.3}

CN([C@@H]1C[C@H]1C=O)[C@@]1(NO)CSC[C@@H]1COC#N

{"conformer": "1", "shape": "C1-N2-C3-C4 -67°; C4-C5-C6-O7 -174°; C1-N2-C8-N9 -162°; N2-C8-N9-O10 -79°; C8-N9-O10-H28 133°; hydrogen bond O10-H···O7 2.04 Å", "energy_above_the_lowest_kj_per_mol": 0.0}
{"conformer": "2", "shape": "C1-N2-C3-C4 -72°; C4-C5-C6-O7 34°; C1-N2-C8-N9 172°; N2-C8-N9-O10 -53°; C8-N9-O10-H28 -137°", "energy_above_the_lowest_kj_per_mol": 8.7}
{"conformer": "3", "shape": "C1-N2-C3-C4 141°; C4-C5-C6-O7 34°; C1-N2-C8-N9 -58°; N2-C8-N9-O10 -78°; C8-N9-O10-H28 112°", "energy_above_the_lowest_kj_per_mol": 8.7}
{"conformer": "4", "shape": "C1-N2-C3-C4 143°; C4-C5-C6-O7 31°; C1-N2-C8-N9 42°; N2-C8-N9-O10 77°; C8-N9-O10-H28 -129°; hydrogen bond N9-H···O16 2.20 Å", "energy_above_the_lowest_kj_per_mol": 20.2}
{"conformer": "5", "shape": "C1-N2-C3-C4 143°; C4-C5-C6-O7 32°; C1-N2-C8-N9 -45°; N2-C8-N9-O10 89°; C8-N9-O10-H28 -128°", "energy_above_the_lowest_kj_per_mol": 24.9}

CC(=O)OCC(=O)B(O)O

{"conformer": "1", "shape": "C1-C2-O4-C5 -172°; C2-O4-C5-C6 74°; O4-C5-C6-O7 0°; C5-C6-B8-O9 179°; C6-B8-O9-H16 0°", "energy_above_the_lowest_kj_per_mol": 0.0}
{"conformer": "2", "shape": "C1-C2-O4-C5 -179°; C2-O4-C5-C6 60°; O4-C5-C6-O7 -167°; C5-C6-B8-O9 6°; C6-B8-O9-H16 178°; hydrogen bond O10-H···O7 2.21 Å", "energy_above_the_lowest_kj_per_mol": 2.7}
{"conformer": "3", "shape": "C1-C2-O4-C5 179°; C2-O4-C5-C6 63°; O4-C5-C6-O7 44°; C5-C6-B8-O9 -116°; C6-B8-O9-H16 -178°; hydrogen bond O10-H···O3 1.94 Å", "energy_above_the_lowest_kj_per_mol": 10.7}
{"conformer": "4", "shape": "C1-C2-O4-C5 -171°; C2-O4-C5-C6 75°; O4-C5-C6-O7 0°; C5-C6-B8-O9 -180°; C6-B8-O9-H16 -179°", "energy_above_the_lowest_kj_per_mol": 30.4}

C#C[C@@]1(Cl)CCCc2cnc(CN)nc21

{"conformer": "1", "shape": "N10-C11-C12-N13 -167°; C11-C12-N13-H26 65°", "energy_above_the_lowest_kj_per_mol": 0.0}
{"conformer": "2", "shape": "N10-C11-C12-N13 -36°; C11-C12-N13-H26 -65°", "energy_above_the_lowest_kj_per_mol": 1.8}
{"conformer": "3", "shape": "N10-C11-C12-N13 153°; C11-C12-N13-H26 164°", "energy_above_the_lowest_kj_per_mol": 2.8}
{"conformer": "4", "shape": "N10-C11-C12-N13 -155°; C11-C12-N13-H26 65°", "energy_above_the_lowest_kj_per_mol": 3.5}
{"conformer": "5", "shape": "N10-C11-C12-N13 35°; C11-C12-N13-H26 65°", "energy_above_the_lowest_kj_per_mol": 5.3}

CC(C)c1ccnc(CC(=O)c2ccccc2)n1

{"conformer": "1", "shape": "C1-C2-C4-C5 126°; N7-C8-C9-C10 144°; C8-C9-C10-O11 123°; C9-C10-C12-C13 -13°", "energy_above_the_lowest_kj_per_mol": 0.0}
{"conformer": "2", "shape": "C1-C2-C4-C5 119°; N7-C8-C9-C10 140°; C8-C9-C10-O11 123°; C9-C10-C12-C13 166°", "energy_above_the_lowest_kj_per_mol": 0.0}
{"conformer": "3", "shape": "C1-C2-C4-C5 -117°; N7-C8-C9-C10 -55°; C8-C9-C10-O11 122°; C9-C10-C12-C13 168°", "energy_above_the_lowest_kj_per_mol": 2.4}
{"conformer": "4", "shape": "C1-C2-C4-C5 122°; N7-C8-C9-C10 61°; C8-C9-C10-O11 -119°; C9-C10-C12-C13 11°", "energy_above_the_lowest_kj_per_mol": 2.7}
{"conformer": "5", "shape": "C1-C2-C4-C5 116°; N7-C8-C9-C10 -90°; C8-C9-C10-O11 -2°; C9-C10-C12-C13 -179°", "energy_above_the_lowest_kj_per_mol": 3.7}

CS[C@@H]1CC[C@@H]2C[C@@H](C#N)N([Si](C)(C)C)[C@@H]2C1

{"conformer": "1", "shape": "C1-S2-C3-C4 -172°; C8-N11-Si12-C13 87°; S2 on C3 equatorial; C7 on C6 axial; N11 on C16 equatorial", "energy_above_the_lowest_kj_per_mol": 0.0}
{"conformer": "2", "shape": "C1-S2-C3-C4 -66°; C8-N11-Si12-C13 -34°; S2 on C3 equatorial; C7 on C6 axial; N11 on C16 equatorial", "energy_above_the_lowest_kj_per_mol": 0.1}
{"conformer": "3", "shape": "C1-S2-C3-C4 66°; C8-N11-Si12-C13 87°; S2 on C3 equatorial; C7 on C6 axial; N11 on C16 equatorial", "energy_above_the_lowest_kj_per_mol": 2.7}